Computed enthalpies of isomers (isolated molecules, 298.15 K):

C11H14O2 (±1 kJ/mol)

{"isomer": "C=CC/C=C/C=C/C=C\\OC(C)=O", "relative_enthalpy_kj_per_mol": 0.0}
{"isomer": "C=CC/C=C/C=C/C=C/OC(C)=O", "relative_enthalpy_kj_per_mol": 1.0}
{"isomer": "C=CC/C=C/C=C\\C=C/OC(C)=O", "relative_enthalpy_kj_per_mol": 5.9}
{"isomer": "C=CC/C=C/C=C\\C=C\\OC(C)=O", "relative_enthalpy_kj_per_mol": 6.4}

C13H17NO2S (±1.1 kJ/mol)

{"isomer": "CS[C@@H]1CC[C@@H](c2ccc([N+](=O)[O-])cc2)CC1", "relative_enthalpy_kj_per_mol": 0.0}
{"isomer": "CS[C@@H]1CC[C@H](c2ccc([N+](=O)[O-])cc2)CC1", "relative_enthalpy_kj_per_mol": 1.0}

C8H7F3N2O3 (±3 kJ/mol)

{"isomer": "O=C(O)c1cnncc1CCOC(F)(F)F", "relative_enthalpy_kj_per_mol": 0.0}
{"isomer": "Cc1c(C(F)(F)C(=O)O)[nH]c(/C=N\\O)c1F", "relative_enthalpy_kj_per_mol": 114.4}

C4H5NO2 (±0.7 kJ/mol)

{"isomer": "C=C/C=C/[N+](=O)[O-]", "relative_enthalpy_kj_per_mol": 0.0}
{"isomer": "C=C/C=C\\[N+](=O)[O-]", "relative_enthalpy_kj_per_mol": 9.7}

C9H16N2O2S2 (±3 kJ/mol)

{"isomer": "NC(=O)[C@H]1CC[C@]2(NO)SCSC[C@H]2C1", "relative_enthalpy_kj_per_mol": 0.0}
{"isomer": "O=S(=O)(NC1CNC1)[C@]12CCC[C@H]1CS2", "relative_enthalpy_kj_per_mol": 100.7}
{"isomer": "O=C[C@H]1CSC[C@H]2NCCSC[C@@]12NO", "relative_enthalpy_kj_per_mol": 134.3}

C13H17N3S (±1.1 kJ/mol)

{"isomer": "c1ccc(/N=N/[C@H]2NCC[C@H]3CC[C@@H]3S2)cc1", "relative_enthalpy_kj_per_mol": 0.0}
{"isomer": "c1ccc(/N=N/[C@H]2NCC[C@H]3CC[C@H]3S2)cc1", "relative_enthalpy_kj_per_mol": 1.0}
{"isomer": "c1ccc(/N=N/[C@H]2NCC[C@@H]3CC[C@H]3S2)cc1", "relative_enthalpy_kj_per_mol": 2.0}